Computed bond strengths (gas phase, 298.15 K, machine-learned potential, ±0.02 eV)

CC(=O)OC1CC(Cl)CO1:

bond: radicals formed | bond dissociation enthalpy (eV)
C-H: CC(=O)OC1[CH]C(Cl)CO1 + [H] (hydrogen atom) | 4.288
C-H: [CH2]C(=O)OC1CC(Cl)CO1 + [H] (hydrogen atom) | 4.280
C-H: CC(=O)O[C]1CC(Cl)CO1 + [H] (hydrogen atom) | 4.259
C-O: C[C]=O (acetyl radical) + [O]C1CC(Cl)CO1 | 4.219
C-H: CC(=O)OC1C[C](Cl)CO1 + [H] (hydrogen atom) | 4.175
C-C: [CH3] (methyl radical) + O=[C]OC1CC(Cl)CO1 | 4.043
C-H: CC(=O)OC1CC(Cl)[CH]O1 + [H] (hydrogen atom) | 4.032
C-O: CC([O])=O + ClC1C[CH]OC1 | 3.876
C-Cl: CC(=O)OC1C[CH]CO1 + [Cl] (chlorine atom) | 3.554

CC(=O)OC1CC(O)CO1:

O-H: CC(=O)OC1CC([O])CO1 + [H] (hydrogen atom) | 4.655
C-H: CC(=O)OC1[CH]C(O)CO1 + [H] (hydrogen atom) | 4.307
C-H: [CH2]C(=O)OC1CC(O)CO1 + [H] (hydrogen atom) | 4.275
C-O: C[C]=O (acetyl radical) + [O]C1CC(O)CO1 | 4.238
C-H: CC(=O)OC1C[C](O)CO1 + [H] (hydrogen atom) | 4.219
C-H: CC(=O)O[C]1CC(O)CO1 + [H] (hydrogen atom) | 4.180
C-H: CC(=O)OC1CC(O)[CH]O1 + [H] (hydrogen atom) | 4.136
C-O: CC(=O)OC1C[CH]CO1 + [OH] (hydroxyl radical) | 4.111
C-C: [CH3] (methyl radical) + O=[C]OC1CC(O)CO1 | 4.069
C-O: CC([O])=O + OC1C[CH]OC1 | 3.907

CC(=O)OC1CC(c2ccccc2)CO1:

C-H: CC(=O)OC1CC(c2cc[c]cc2)CO1 + [H] (hydrogen atom) | 4.903
C-H: CC(=O)OC1CC(c2c[c]ccc2)CO1 + [H] (hydrogen atom) | 4.886
C-H: CC(=O)OC1CC(c2[c]cccc2)CO1 + [H] (hydrogen atom) | 4.863
C-C: CC(=O)OC1C[CH]CO1 + [c]1ccccc1 (phenyl radical) | 4.375
C-H: CC(=O)OC1[CH]C(c2ccccc2)CO1 + [H] (hydrogen atom) | 4.282
C-H: [CH2]C(=O)OC1CC(c2ccccc2)CO1 + [H] (hydrogen atom) | 4.276
C-H: CC(=O)O[C]1CC(c2ccccc2)CO1 + [H] (hydrogen atom) | 4.262
C-O: C[C]=O (acetyl radical) + [O]C1CC(c2ccccc2)CO1 | 4.225
C-H: CC(=O)OC1CC(c2ccccc2)[CH]O1 + [H] (hydrogen atom) | 4.130
C-C: [CH3] (methyl radical) + O=[C]OC1CC(c2ccccc2)CO1 | 4.020
C-O: CC([O])=O + [CH]1CC(c2ccccc2)CO1 | 3.913
C-H: CC(=O)OC1C[C](c2ccccc2)CO1 + [H] (hydrogen atom) | 3.696

CC(=O)OC1CCOC1:

C-O: C[C]=O (acetyl radical) + [O]C1CCOC1 | 4.345
C-H: CC(=O)O[C]1CCOC1 + [H] (hydrogen atom) | 4.317
C-H: CC(=O)OC1[CH]COC1 + [H] (hydrogen atom) | 4.301
C-H: [CH2]C(=O)OC1CCOC1 + [H] (hydrogen atom) | 4.284
C-C: [CH3] (methyl radical) + O=[C]OC1CCOC1 | 4.096
C-H: CC(=O)OC1C[CH]OC1 + [H] (hydrogen atom) | 4.082
C-H: CC(=O)OC1[CH]OCC1 + [H] (hydrogen atom) | 4.014
C-O: CC([O])=O + [CH]1CCOC1 | 3.848

CC(=O)OC1COC(Br)C1:

C-O: C[C]=O (acetyl radical) + [O]C1COC(Br)C1 | 4.369
C-H: CC(=O)O[C]1COC(Br)C1 + [H] (hydrogen atom) | 4.298
C-H: [CH2]C(=O)OC1COC(Br)C1 + [H] (hydrogen atom) | 4.285
C-H: CC(=O)OC1[CH]C(Br)OC1 + [H] (hydrogen atom) | 4.223
C-H: CC(=O)OC1CO[C](Br)C1 + [H] (hydrogen atom) | 4.202
C-H: CC(=O)OC1[CH]OC(Br)C1 + [H] (hydrogen atom) | 4.162
C-C: [CH3] (methyl radical) + O=[C]OC1COC(Br)C1 | 4.125
C-O: CC([O])=O + BrC1C[CH]CO1 | 3.813
C-Br: CC(=O)OC1C[CH]OC1 + [Br] (bromine atom) | 2.986

CC(=O)OC1COC(C#N)C1:

C-C: CC(=O)OC1C[CH]OC1 + [C]#N | 4.881
C-O: C[C]=O (acetyl radical) + N#CC1CC([O])CO1 | 4.398
C-H: CC(=O)OC1[CH]C(C#N)OC1 + [H] (hydrogen atom) | 4.382
C-H: CC(=O)O[C]1COC(C#N)C1 + [H] (hydrogen atom) | 4.323
C-H: [CH2]C(=O)OC1COC(C#N)C1 + [H] (hydrogen atom) | 4.289
C-C: [CH3] (methyl radical) + N#CC1CC(O[C]=O)CO1 | 4.153
C-H: CC(=O)OC1[CH]OC(C#N)C1 + [H] (hydrogen atom) | 4.115
C-O: CC([O])=O + N#CC1C[CH]CO1 | 3.832
C-H: CC(=O)OC1CO[C](C#N)C1 + [H] (hydrogen atom) | 3.708